Effects of one substituent, calculated (gas phase, 298.15 K, from a machine-learned potential, ±2 kJ/mol)

**Bond dissociation enthalpy**

substituent,molecule,product,bond dissociation enthalpy (kJ/mol)
vinyl,C=CC(F)CP(C)C,C=C[CH]CP(C)C + [F],410.6
formyl,CP(C)CC(F)C=O,CP(C)C[CH]C=O + [F],417.8
silyl,CP(C)CC(F)[SiH3],CP(C)C[CH][SiH3] + [F],436.3
chloromethyl,CP(C)CC(F)CCl,CP(C)C[CH]CCl + [F],463.8
H,CP(C)CCF,[CH2]CP(C)C + [F],465.4
acetoxy,CC(=O)OC(F)CP(C)C,CC(=O)O[CH]CP(C)C + [F],485.2
methoxy,COC(F)CP(C)C,CO[CH]CP(C)C + [F],491.0

**Proton affinity**

substituent,molecule,product,proton affinity (kJ/mol)
phenoxy,CC(=O)OOCOc1ccccc1,CC(=O)O[OH+]COc1ccccc1,787.0
propargyl,C#CCCOOC(C)=O,C#CCC[OH+]OC(C)=O,791.0
isopropenyl,C=C(C)COOC(C)=O,C=C(C)C[OH+]OC(C)=O,792.4
4-fluorophenyl,CC(=O)OOCc1ccc(F)cc1,CC(=O)O[OH+]Cc1ccc(F)cc1,798.4
allyl,C=CCCOOC(C)=O,C=CCC[OH+]OC(C)=O,801.1
2-furyl,CC(=O)OOCc1ccco1,CC(=O)O[OH+]Cc1ccco1,802.0
cyclobutyl,CC(=O)OOCC1CCC1,CC(=O)O[OH+]CC1CCC1,802.3
2-thienyl,CC(=O)OOCc1cccs1,CC(=O)O[OH+]Cc1cccs1,804.4

substituent,molecule,product,proton affinity (kJ/mol)
cyano,N#CN1CCC(c2ccccc2)CC1,N#C[NH+]1CCC(c2ccccc2)CC1,822.3
nitro,O=[N+]([O-])N1CCC(c2ccccc2)CC1,O=[N+]([O-])[NH+]1CCC(c2ccccc2)CC1,839.5
fluoro,FN1CCC(c2ccccc2)CC1,F[NH+]1CCC(c2ccccc2)CC1,886.6
methylthio,CSN1CCC(c2ccccc2)CC1,CS[NH+]1CCC(c2ccccc2)CC1,946.4
H,c1ccc(C2CCNCC2)cc1,c1ccc(C2CC[NH2+]CC2)cc1,954.4
phenyl,c1ccc(C2CCN(c3ccccc3)CC2)cc1,c1ccc(C2CC[NH+](c3ccccc3)CC2)cc1,965.4
methyl,CN1CCC(c2ccccc2)CC1,C[NH+]1CCC(c2ccccc2)CC1,970.5
tert-butyl,CC(C)(C)N1CCC(c2ccccc2)CC1,CC(C)(C)[NH+]1CCC(c2ccccc2)CC1,996.5